**Conformers (computed, gas phase, atoms numbered as in the SMILES, hydrogens last, machine-learned potential, ±0.4 kJ/mol)**

COC(C[S@](C)=O)(OC)SC

conformer: shape | energy above the lowest (kJ/mol)
- 1: C1-O2-C3-C4 -57°; O2-C3-C4-S5 -53°; C3-C4-S5-C6 -162°; O2-C3-O8-C9 52°; O2-C3-S10-C11 22° | 0.00
- 2: C1-O2-C3-C4 -52°; O2-C3-C4-S5 -51°; C3-C4-S5-C6 -112°; O2-C3-O8-C9 51°; O2-C3-S10-C11 -169° | 0.59
- 3: C1-O2-C3-C4 -173°; O2-C3-C4-S5 66°; C3-C4-S5-C6 -91°; O2-C3-O8-C9 -167°; O2-C3-S10-C11 61° | 1.30
- 4: C1-O2-C3-C4 -57°; O2-C3-C4-S5 -154°; C3-C4-S5-C6 -65°; O2-C3-O8-C9 56°; O2-C3-S10-C11 63° | 2.58
- 5: C1-O2-C3-C4 176°; O2-C3-C4-S5 59°; C3-C4-S5-C6 -96°; O2-C3-O8-C9 -165°; O2-C3-S10-C11 -92° | 5.55

COC(C[S@](C)=O)(OC)c1ccc(C)cc1

- 1: C1-O2-C3-C4 -57°; O2-C3-C4-S5 -54°; C3-C4-S5-C6 -163°; O2-C3-O8-C9 56°; O2-C3-C10-C11 15° | 0.00
- 2: C1-O2-C3-C4 -172°; O2-C3-C4-S5 -67°; C3-C4-S5-C6 -96°; O2-C3-O8-C9 -61°; O2-C3-C10-C11 -156° | 5.61
- 3: C1-O2-C3-C4 -178°; O2-C3-C4-S5 37°; C3-C4-S5-C6 -89°; O2-C3-O8-C9 -62°; O2-C3-C10-C11 43° | 6.70
- 4: C1-O2-C3-C4 174°; O2-C3-C4-S5 60°; C3-C4-S5-C6 -89°; O2-C3-O8-C9 60°; O2-C3-C10-C11 -31° | 7.69
- 5: C1-O2-C3-C4 -179°; O2-C3-C4-S5 41°; C3-C4-S5-C6 -160°; O2-C3-O8-C9 -58°; O2-C3-C10-C11 -145° | 12.87